# Electron affinities of radicals (calculated, isolated molecules, 298.15 K, machine-learned potential, ±0.4 kcal/mol)

{"radical": "[S]CC=S", "anion": "S=CC[S-]", "electron_affinity_kcal_per_mol": 62.3}